Heats of reaction (computed, gas phase, 298.15 K, from a machine-learned potential, ±0.02 eV)

reaction	type	reaction enthalpy (eV)	Gibbs energy of reaction (eV)	log10 K
CSC1=CC1 + water, O → CSC1(O)CC1	addition of water to the C=C bond	-1.423	-0.902	15.2
CSC1=CC1 + hydrogen bromide, Br → CSC1CC1Br	addition of hydrogen bromide to the C=C bond	-1.560	-1.077	18.2
CSC1=CC1 + chlorine, ClCl → ClCSC1=CC1 + hydrogen chloride, Cl	chlorination of a saturated carbon	-1.113	-1.094	18.5
CSC1=CC1 + hydrogen, [H][H] → methylthiocyclopropane, CSC1CC1	hydrogenation of the C=C bond	-2.175	-1.768	29.9
CSC1=CC1 + water, O → CSC1CC1O	addition of water to the C=C bond	-1.313	-0.789	13.3
CSC1=CC1 + hydrogen peroxide, OO → CS(=O)C1=CC1 + water, O	oxidation of the sulfur atom with hydrogen peroxide	-1.954	-1.900	32.1
CSC1=CC1 + chlorine, ClCl → CSC1=CC1Cl + hydrogen chloride, Cl	chlorination of a saturated carbon	-1.466	-1.455	24.6
CSC1=CC1 + bromine, BrBr → CSC1(Br)CC1Br	addition of bromine to the C=C bond	-1.966	-1.438	24.3
CSC1C=C1CCl + hydrogen bromide, Br → CSC1C(Br)C1CCl	addition of hydrogen bromide to the C=C bond	-1.663	-1.150	19.4
CSC1C=C1CCl + hydrogen, [H][H] → CSC1CC1CCl	hydrogenation of the C=C bond	-2.346	-1.928	32.6
CSC1C=C1CCl + hydrogen bromide, Br → CSC1CC1(Br)CCl	addition of hydrogen bromide to the C=C bond	-1.717	-1.184	20.0
CSC1C=C1CCl + water, O → CSC1C(O)C1CCl	addition of water to the C=C bond	-1.446	-0.917	15.5
CSC1C=C1CCl + chlorine, ClCl → ClCSC1C=C1CCl + hydrogen chloride, Cl	chlorination of a saturated carbon	-1.269	-1.227	20.7
CSC1C=C1CCl + water, O → CSC1CC1(O)CCl	addition of water to the C=C bond	-1.598	-1.042	17.6
CSC1C=C1CCl + methane, C → chloromethane, CCl + CSC1C=C1C	exchange of groups with methane	0.053	-0.005	0.1
CSC1C=C1CCl + hydrogen chloride, Cl → CSC1CC1(Cl)CCl	addition of hydrogen chloride to the C=C bond	-1.619	-1.107	18.7
CSC1C=C1NC(C)=O + chlorine, ClCl → CSC1(Cl)C=C1NC(C)=O + hydrogen chloride, Cl	chlorination of a saturated carbon	-1.408	-1.375	23.2
CSC1C=C1NC(C)=O + water, O → acetic acid, CC(=O)O + CSC1C=C1N	hydrolysis of the C(=O)-N bond	0.050	-0.022	0.4
CSC1C=C1NC(C)=O + water, O → CSC1C(O)C1NC(C)=O	addition of water to the C=C bond	-1.320	-0.798	13.5
CSC1C=C1NC(C)=O + hydrogen, [H][H] → CSC1CC1NC(C)=O	hydrogenation of the C=C bond	-2.189	-1.807	30.5
CSC1C=C1NC(C)=O + water, O → CSC1CC1(O)NC(C)=O	addition of water to the C=C bond	-1.573	-1.048	17.7
CSC1C=C1NC(C)=O + hydrogen bromide, Br → CSC1C(Br)C1NC(C)=O	addition of hydrogen bromide to the C=C bond	-1.552	-1.083	18.3
CSC1C=C1NC(C)=O + chlorine, ClCl → CSC1C=C1NC(=O)CCl + hydrogen chloride, Cl	chlorination of a saturated carbon	-1.080	-1.058	17.9
CSC1C=C1NC(C)=O + hydrogen chloride, Cl → CSC1CC1(Cl)NC(C)=O	addition of hydrogen chloride to the C=C bond	-1.489	-0.987	16.7
CSC1C=C1[SiH3] + hydrogen chloride, Cl → CSC1CC1([SiH3])Cl	addition of hydrogen chloride to the C=C bond	-1.410	-0.892	15.1
CSC1C=C1[SiH3] + hydrogen bromide, Br → CSC1CC1([SiH3])Br	addition of hydrogen bromide to the C=C bond	-1.516	-0.997	16.9
CSC1C=C1[SiH3] + hydrogen, [H][H] → CSC1CC1[SiH3]	hydrogenation of the C=C bond	-2.114	-1.696	28.7
CSC1C=C1[SiH3] + hydrogen chloride, Cl → CSC1C([SiH3])C1Cl	addition of hydrogen chloride to the C=C bond	-1.403	-0.906	15.3
CSC1C=C1[SiH3] + bromine, BrBr → CSC1C(Br)C1([SiH3])Br	addition of bromine to the C=C bond	-1.866	-1.328	22.5
CSC1C=C1[SiH3] + hydrogen bromide, Br → CSC1C([SiH3])C1Br	addition of hydrogen bromide to the C=C bond	-1.480	-0.981	16.6
CSC1C=C1[SiH3] + water, O → CSC1CC1(O)[SiH3]	addition of water to the C=C bond	-1.194	-0.651	11.0
CSC1C=C1[SiH3] + chlorine, ClCl → [SiH3]C1=CC1SCCl + hydrogen chloride, Cl	chlorination of a saturated carbon	-1.238	-1.184	20.0
CSC1C=C1c1ccncc1 + hydrogen, [H][H] → CSC1CC1c1ccncc1	hydrogenation of the C=C bond	-2.150	-1.716	29.0
CSC1C=C1c1ccncc1 + water, O → CSC1CC1(O)c1ccncc1	addition of water to the C=C bond	-1.412	-0.859	14.5
CSC1C=C1c1ccncc1 + hydrogen bromide, Br → CSC1CC1(Br)c1ccncc1	addition of hydrogen bromide to the C=C bond	-1.477	-0.961	16.2
CSC1C=C1c1ccncc1 + water, O → CSC1C(O)C1c1ccncc1	addition of water to the C=C bond	-1.259	-0.732	12.4
CSC1C=C1c1ccncc1 + hydrogen peroxide, OO → CS(=O)C1C=C1c1ccncc1 + water, O	oxidation of the sulfur atom with hydrogen peroxide	-2.305	-2.224	37.6
CSC1C=C1c1ccncc1 + chlorine, ClCl → ClCSC1C=C1c1ccncc1 + hydrogen chloride, Cl	chlorination of a saturated carbon	-1.221	-1.163	19.7
CSC1C=C1c1ccncc1 + bromine, BrBr → CSC1C(Br)C1(Br)c1ccncc1	addition of bromine to the C=C bond	-1.837	-1.298	21.9
CSC1C=C1c1ccncc1 + hydrogen bromide, Br → CSC1C(Br)C1c1ccncc1	addition of hydrogen bromide to the C=C bond	-1.475	-0.973	16.5
C[Si](C)(C)C1=CC1CF + chlorine, ClCl → C[Si](C)(C)C1=CC1C(F)Cl + hydrogen chloride, Cl	chlorination of a saturated carbon	-1.409	-1.371	23.2
C[Si](C)(C)C1=CC1CF + hydrogen bromide, Br → C[Si](C)(C)C1(Br)CC1CF	addition of hydrogen bromide to the C=C bond	-1.496	-0.983	16.6
C[Si](C)(C)C1=CC1CF + hydrogen chloride, Cl → C[Si](C)(C)C1C(Cl)C1CF	addition of hydrogen chloride to the C=C bond	-1.356	-0.851	14.4
C[Si](C)(C)C1=CC1CF + bromine, BrBr → C[Si](C)(C)C1(Br)C(Br)C1CF	addition of bromine to the C=C bond	-1.882	-1.342	22.7
C[Si](C)(C)C1=CC1CF + chlorine, ClCl → C[Si](C)(CCl)C1=CC1CF + hydrogen chloride, Cl	chlorination of a saturated carbon	-1.107	-1.085	18.3
C[Si](C)(C)C1=CC1CF + hydrogen bromide, Br → C[Si](C)(C)C1C(Br)C1CF	addition of hydrogen bromide to the C=C bond	-1.428	-0.921	15.6
C[Si](C)(C)C1=CC1CF + methane, C → CC1C=C1[Si](C)(C)C + fluoromethane, CF	exchange of groups with methane	0.312	0.246	-4.2
C[Si](C)(C)C1=CC1CF + hydrogen, [H][H] → C[Si](C)(C)C1CC1CF	hydrogenation of the C=C bond	-2.063	-1.651	27.9